Tautomers, calculated (isolated molecules, 298.15 K, from a machine-learned potential, ±0.02 eV)

| tautomer A | tautomer B | ΔH (A to B) (eV) | ΔG (A to B) (eV) |
| --- | --- | --- | --- |
| C=CC(OC#N)C(=O)O | C=CC(OC#N)=C(O)O | 0.782 | 0.777 |
| CC(=O)ON1CCOC(C(C)(C)C)C1 | C=C(O)ON1CCOC(C(C)(C)C)C1 | 0.987 | 1.026 |
| CC(=O)NCC(C)(C)C(C)=O | CC(=O)C(C)(C)CN=C(C)O | 0.565 | 0.628 |
| CC(=O)NCC(C)(C)C(C)=O | C=C(O)NCC(C)(C)C(C)=O | 1.129 | 1.204 |
| CC(=O)NCC(C)(C)C(C)=O | C=C(O)C(C)(C)CN=C(C)O | 1.062 | 1.118 |
| CC(=O)NCC(C)(C)C(C)=O | C=C(O)NCC(C)(C)C(=C)O | 1.662 | 1.742 |
| C=CCC(=O)C=CCC#N | C=CC=C(O)CC=CC#N | 0.226 | 0.246 |
| C=CCC(=O)C=CCC#N | CC=CC(=O)CC=CC#N | -0.231 | -0.210 |
| C=CCC(=O)C=CCC#N | CC=CC(=O)C=CCC#N | -0.192 | -0.194 |
| C=CCC(=O)C=CCC#N | CC=CC(O)=CC=CC#N | -0.094 | -0.094 |